Isomers of C16H29NO2S (computed, isolated molecules, 298.15 K, from a machine-learned potential, ±0.3 kcal/mol)

isomer	relative enthalpy (kcal/mol)
CO[C@@H]1C[C@@H]1[C@H](COC(C)C)S[C@H]1CCC[C@H]2NC[C@@H]12	0.0
CO[C@@H]1C[C@H]1[C@@H](COC(C)C)S[C@@H]1CCC[C@@H]2NC[C@H]21	4.4
CO[C@@H]1C[C@@H]1[C@@H](COC(C)C)S[C@H]1CCC[C@H]2NC[C@H]12	7.8
CO[C@@H]1C[C@@H]1[C@@H](COC(C)C)S[C@H]1CCC[C@@H]2NC[C@H]21	8.9